Reaction enthalpies from bond strengths (computed, isolated molecules, 298.15 K, bond dissociation enthalpies in kJ/mol, machine-learned potential, ±2 kJ/mol)

C#CC=C(C)C(C)=O + ClCl (chlorine) → Cl (hydrogen chloride) + C#CC=C(C)C(=O)CCl
Broken: H-C in C#CC=C(C)C(C)=O 405, Cl-Cl in ClCl (chlorine) 242
Formed: H-Cl in Cl (hydrogen chloride) 431, C-Cl in C#CC=C(C)C(=O)CCl 316
ΔH = 647 - 747 = -100 kJ/mol

O=C1NC(O)C1OC(F)(F)F + O (water) → O=C1NC(O)C1O + OC(F)(F)F
Broken: C-O in O=C1NC(O)C1OC(F)(F)F 400, O-H in O (water) 496
Formed: C-O in O=C1NC(O)C1O 400, O-H in OC(F)(F)F 500
ΔH = 896 - 900 = -4 kJ/mol

CC(CC1CC1)C[N+](=O)[O-] + S (hydrogen sulfide) → SC1CC1 (mercaptocyclopropane) + CC(C)C[N+](=O)[O-]
Broken: C-C in CC(CC1CC1)C[N+](=O)[O-] 414, S-H in S (hydrogen sulfide) 380
Formed: C-S in SC1CC1 (mercaptocyclopropane) 349, C-H in CC(C)C[N+](=O)[O-] 427
ΔH = 794 - 776 = 18 kJ/mol